Isomers of C12H14FN (computed, gas phase, 298.15 K, from a machine-learned potential, ±0.6 kcal/mol)

isomer	ΔH relative to the lowest isomer listed (kcal/mol)
CC(C)C[C@H](F)c1ccc(C#N)cc1	0.0
C=C[C@H](F)N/C=C\Cc1ccccc1	25.7
C=C/C=C/N(C)Cc1ccc(F)cc1	31.5
C/N=C(\Cc1ccc(F)cc1)C1CC1	32.6